Relaxed molecules: calculated positions (Å); atoms in the order of the SMILES, hydrogens last

NCC/C(=N\O)c1ccc([N+](=O)[O-])cc1:

| atom | x (Å) | y (Å) | z (Å) |
| --- | --- | --- | --- |
| N1 | 0.079 | 0.677 | 2.857 |
| C2 | -0.955 | 1.636 | 2.460 |
| C3 | -1.562 | 1.250 | 1.111 |
| C4 | -0.571 | 1.274 | -0.020 |
| N5 | -0.140 | 2.358 | -0.560 |
| O6 | -0.715 | 3.490 | 0.028 |
| C7 | -0.040 | 0.025 | -0.614 |
| C8 | 0.022 | -1.150 | 0.139 |
| C9 | 0.532 | -2.317 | -0.415 |
| C10 | 0.967 | -2.294 | -1.728 |
| N11 | 1.502 | -3.526 | -2.321 |
| O12 | 1.870 | -3.480 | -3.486 |
| O13 | 1.546 | -4.522 | -1.615 |
| C14 | 0.915 | -1.145 | -2.505 |
| C15 | 0.409 | 0.013 | -1.941 |
| H16 | 0.333 | 0.827 | 3.824 |
| H17 | 0.923 | 0.835 | 2.319 |
| H18 | -0.597 | 2.665 | 2.409 |
| H19 | -1.747 | 1.598 | 3.207 |
| H20 | -2.002 | 0.258 | 1.186 |
| H21 | -2.354 | 1.960 | 0.873 |
| H22 | -0.324 | 4.202 | -0.483 |
| H23 | -0.298 | -1.145 | 1.171 |
| H24 | 0.598 | -3.230 | 0.154 |
| H25 | 1.259 | -1.174 | -3.526 |
| H26 | 0.350 | 0.920 | -2.524 |

NC(=O)[C@@H]1C=CCC[C@@H]1CCl:

| atom | x (Å) | y (Å) | z (Å) |
| --- | --- | --- | --- |
| N1 | -0.776 | -0.209 | -2.316 |
| C2 | -1.525 | -0.051 | -1.196 |
| O3 | -2.640 | -0.528 | -1.083 |
| C4 | -0.871 | 0.722 | -0.050 |
| C5 | 0.168 | 1.708 | -0.509 |
| C6 | 1.480 | 1.539 | -0.325 |
| C7 | 2.077 | 0.343 | 0.356 |
| C8 | 1.064 | -0.783 | 0.529 |
| C9 | -0.274 | -0.231 | 1.008 |
| C10 | -1.253 | -1.324 | 1.398 |
| Cl11 | -0.694 | -2.164 | 2.879 |
| H12 | 0.092 | 0.280 | -2.424 |
| H13 | -1.192 | -0.677 | -3.101 |
| H14 | -1.700 | 1.262 | 0.411 |
| H15 | -0.189 | 2.601 | -1.010 |
| H16 | 2.160 | 2.312 | -0.664 |
| H17 | 2.458 | 0.652 | 1.334 |
| H18 | 2.945 | -0.005 | -0.207 |
| H19 | 1.436 | -1.517 | 1.243 |
| H20 | 0.915 | -1.301 | -0.422 |
| H21 | -0.093 | 0.379 | 1.897 |
| H22 | -2.238 | -0.924 | 1.619 |
| H23 | -1.352 | -2.083 | 0.628 |